**Computed vibrations of C[C@@H]1[C@@H]2NCO[C@@H]2[C@H](C(N)=O)C[C@@H]1OC(F)(F)F, C10H15F3N2O3 (isolated molecules, harmonic)**

Harmonic vibrations (cm^-1): 24, 28, 46, 57, 102, 120, 152, 182, 194, 216, 232, 233, 289, 304, 325, 361, 389, 440, 442, 455, 484, 530, 584, 606, 626, 631, 651, 658, 703, 717, 759, 777, 794, 856, 882, 900, 934, 944, 964, 980, 1011, 1022, 1039, 1062, 1076, 1095, 1134, 1138, 1149, 1160, 1175, 1189, 1210, 1232, 1261, 1274, 1291, 1299, 1317, 1321, 1335, 1345, 1352, 1367, 1385, 1394, 1401, 1410, 1411, 1421, 1436, 1497, 1500, 1510, 1513, 1532, 1633, 1754, 3022, 3028, 3032, 3047, 3050, 3058, 3071, 3083, 3120, 3131, 3145, 3147, 3525, 3564, 3709
Zero-point energy: 167.2 kcal/mol
Entropy at 298.15 K (vibrations below 60 cm^-1 counted as 60): 539.7 J/(mol K)
Rotational constants (GHz): 0.607, 0.301, 0.251